Enthalpies of isomers of C16H29N4O3P, calculated (gas phase, 298.15 K, ±1.4 kJ/mol)

isomer	ΔH relative to the lowest isomer listed (kJ/mol)
CP(C)c1cnc([C@H](O)[C@H]2CCNCN[C@H]2[C@@H](O)[C@@H]2CCNC2)o1	0.0
CP(C)c1cnc([C@H](O)[C@H]2CCNCN[C@@H]2[C@H](O)[C@H]2CCNC2)o1	0.1
CP(C)c1cnc([C@H](O)[C@H]2CCNCN[C@@H]2[C@H](O)[C@@H]2CCNC2)o1	2.5
CP(C)c1cnc([C@H](O)[C@H]2CCNCN[C@H]2[C@H](O)[C@@H]2CCNC2)o1	3.9